Computed bonds broken and formed (isolated molecules, 298.15 K, bond dissociation enthalpies in kJ/mol, ±3 kJ/mol)

Cc1ccc(-c2ccc(C(C)(C)C)cc2)cc1 + hydrogen peroxide, OO -> Cc1ccc(O)cc1 + CC(C)(C)c1ccc(O)cc1: ΔH -224.8 kJ/mol
  broken: C-C in Cc1ccc(-c2ccc(C(C)(C)C)cc2)cc1 496.9, O-O in hydrogen peroxide, OO 209.5
  formed: C-O in Cc1ccc(O)cc1 465.2, C-O in CC(C)(C)c1ccc(O)cc1 466.0